Proton affinities, calculated (isolated molecules, 298.15 K, ±2 kJ/mol)

COC1CCCC1P(=O)(OC)OC:

ion formed: atom | proton affinity (kJ/mol)
COC1CCCC1P(=[OH+])(OC)OC: O | 943

COC1CCCC1SC:

COC1CCCC1[SH+]C: S | 881
C[OH+]C1CCCC1SC: O | 858

COC1CCCC1[N+](=O)[O-]:

C[OH+]C1CCCC1[N+](=O)[O-]: O | 836

COOC1CCCC1:

CO[OH+]C1CCCC1: O | 798
C[OH+]OC1CCCC1: O | 784

COOC1CCCC1C:

CO[OH+]C1CCCC1C: O | 798
C[OH+]OC1CCCC1C: O | 783

COOC1CCCC1C#N:

COOC1CCCC1C#[NH+]: N | 823
C[OH+]OC1CCCC1C#N: O | 792
CO[OH+]C1CCCC1C#N: O | 766

COOC1CCCC1N(C)C:

COOC1CCCC1[NH+](C)C: N | 996

COOC1CCCC1OC:

COOC1CCCC1[OH+]C: O | 872

COP(=O)(OC)C1CCCC1:

COP(=[OH+])(OC)C1CCCC1: O | 907
COP(=O)([OH+]C)C1CCCC1: O | 789

COP(=O)(OC)C1CCCC1Br:

COP(=[OH+])(OC)C1CCCC1Br: O | 913
COP(=O)([OH+]C)C1CCCC1Br: O | 805

COP(=O)(OC)C1CCCC1C(N)=O:

COP(=O)(OC)C1CCCC1C(N)=[OH+]: O | 958
COP(=[OH+])(OC)C1CCCC1C(N)=O: O | 957

COP(=O)(OC)C1CCCC1Cc1ccccc1:

COP(=[OH+])(OC)C1CCCC1Cc1ccccc1: O | 946
COP(=O)([OH+]C)C1CCCC1Cc1ccccc1: O | 846